**Calculated conformers (gas phase, atoms numbered as in the SMILES, hydrogens last, ±0.4 kJ/mol)**

CCO[C@H](O)COC[C@H](C)C[C@H](Cl)Oc1nnns1

conformer: shape | relative energy (kJ/mol)
1: C1-C2-O3-C4 -174°; C2-O3-C4-O5 -66°; O3-C4-O5-H26 -168°; O3-C4-C6-O7 175°; C4-C6-O7-C8 176° | 0.00
2: C1-C2-O3-C4 -85°; C2-O3-C4-O5 -72°; O3-C4-O5-H26 -73°; O3-C4-C6-O7 164°; C4-C6-O7-C8 64° | 2.75
3: C1-C2-O3-C4 80°; C2-O3-C4-O5 -82°; O3-C4-O5-H26 -53°; O3-C4-C6-O7 -67°; C4-C6-O7-C8 90° | 4.47
4: C1-C2-O3-C4 -171°; C2-O3-C4-O5 -67°; O3-C4-O5-H26 87°; O3-C4-C6-O7 -170°; C4-C6-O7-C8 -95° | 4.60
5: C1-C2-O3-C4 -75°; C2-O3-C4-O5 -128°; O3-C4-O5-H26 46°; O3-C4-C6-O7 -169°; C4-C6-O7-C8 -84° | 10.38

CCO[C@H](O)COC[C@H](C)C[C@@H](Cl)Oc1nnns1

1: C1-C2-O3-C4 -84°; C2-O3-C4-O5 -69°; O3-C4-O5-H26 -70°; O3-C4-C6-O7 67°; C4-C6-O7-C8 -149° | 0.00
2: C1-C2-O3-C4 101°; C2-O3-C4-O5 -71°; O3-C4-O5-H26 73°; O3-C4-C6-O7 55°; C4-C6-O7-C8 93° | 10.33
3: C1-C2-O3-C4 -83°; C2-O3-C4-O5 -72°; O3-C4-O5-H26 -165°; O3-C4-C6-O7 176°; C4-C6-O7-C8 173° | 17.61
4: C1-C2-O3-C4 -171°; C2-O3-C4-O5 65°; O3-C4-O5-H26 -96°; O3-C4-C6-O7 86°; C4-C6-O7-C8 175°; hydrogen bond O5-H···O7 2.05 Å | 20.36
5: C1-C2-O3-C4 -78°; C2-O3-C4-O5 -67°; O3-C4-O5-H26 -56°; O3-C4-C6-O7 -165°; C4-C6-O7-C8 -79° | 26.77